Torsional energies (calculated, gas phase, the rest relaxed at each angle, atoms numbered as in the SMILES, hydrogens last, ±0.004 eV)

ClCc1cnc[nH]1:

Cl1-C2-C3-C4 angle (degrees): relative energy (eV)
-150: 0.022
-120: 0.000
-90: 0.037
-60: 0.116
-30: 0.138
0: 0.131
30: 0.138
60: 0.116
90: 0.037
120: 0.000
150: 0.022
180: 0.073

c1coc(-c2cncs2)c1:

O3-C4-C5-C6 angle (degrees): relative energy (eV)
-150: 0.023
-120: 0.073
-90: 0.123
-60: 0.094
-30: 0.027
0: 0.000
30: 0.027
60: 0.094
90: 0.123
120: 0.073
150: 0.023
180: 0.012

CC#C/C=C/O[Si](C)(C)C:

C5-O6-Si7-C8 angle (degrees): relative energy (eV)
-150: 0.014
-120: 0.022
-90: 0.012
-60: 0.000
-30: 0.013
0: 0.022
30: 0.013
60: 0.000
90: 0.012
120: 0.022
150: 0.014
180: 0.000

FC(F)(F)CN=C=S:

C2-C5-N6-C7 angle (degrees): relative energy (eV)
-150: 0.009
-120: 0.009
-90: 0.005
-60: 0.000
-30: 0.000
0: 0.001
30: 0.000
60: 0.000
90: 0.005
120: 0.009
150: 0.009
180: 0.008

C=C(C)c1cccnc1:

C1-C2-C4-C5 angle (degrees): relative energy (eV)
-150: 0.000
-120: 0.035
-90: 0.084
-60: 0.042
-30: 0.002
0: 0.011
30: 0.002
60: 0.042
90: 0.084
120: 0.035
150: 0.000
180: 0.019